Electron affinities of radicals (computed, gas phase, 298.15 K, from a machine-learned potential, ±0.5 kcal/mol)

radical	anion	electron affinity (kcal/mol)
C=CCOC(=O)[C](N)C1CC1	C=CCOC(=O)[C-](N)C1CC1	24.1
C=CCOC(=O)C([NH])C1CC1	C=CCOC(=O)C([NH-])C1CC1	31.1
[CH2]C(=O)NCN(C)C=C	C=CN(C)CNC([CH2-])=O	41.5
COc1ccc([CH]C(=O)Oc2ccccc2)cc1	COc1ccc([CH-]C(=O)Oc2ccccc2)cc1	49.1
C=CN(C)C[N]C(C)=O	C=CN(C)C[N-]C(C)=O	67.9